**Computed electron affinities of radicals (gas phase, 298.15 K, ±1.8 kJ/mol)**

| radical | anion | electron affinity (kJ/mol) |
| --- | --- | --- |
| CC(=O)[CH]OCCl | CC(=O)[CH-]OCCl | 189.3 |
| [CH2]C(=O)COCCl | [CH2-]C(=O)COCCl | 224.5 |